## Vibrations (calculated, gas phase, harmonic)

### O=C[C@H]1N[C@H]1O, C3H5NO2

Harmonic vibrations (cm^-1): 174, 252, 295, 443, 532, 581, 733, 772, 843, 931, 984, 1064, 1074, 1135, 1173, 1199, 1290, 1352, 1390, 1424, 1481, 1729, 2995, 3189, 3205, 3471, 3678
Zero-point energy: 53.4 kcal/mol
Entropy at 298.15 K (vibrations below 60 cm^-1 counted as 60): 310.1 J/(mol K)
Rotational constants (GHz): 5.858, 3.754, 2.844

### O=C[C@H]1N[C@@H]1O, C3H5NO2

Harmonic vibrations (cm^-1): 135, 228, 276, 300, 380, 524, 741, 811, 882, 930, 1011, 1054, 1074, 1111, 1168, 1218, 1298, 1337, 1374, 1415, 1460, 1751, 2981, 3181, 3193, 3480, 3816
Zero-point energy: 53.1 kcal/mol
Entropy at 298.15 K (vibrations below 60 cm^-1 counted as 60): 318.6 J/(mol K)
Rotational constants (GHz): 10.092, 2.314, 2.242

### COCCCCC[N+](=O)[O-], C6H13NO3

Harmonic vibrations (cm^-1): 35, 51, 63, 87, 107, 158, 198, 233, 305, 314, 369, 448, 481, 527, 632, 714, 784, 796, 881, 906, 926, 979, 1009, 1032, 1103, 1115, 1151, 1168, 1186, 1198, 1220, 1236, 1275, 1300, 1334, 1362, 1379, 1403, 1410, 1423, 1432, 1479, 1482, 1485, 1500, 1500, 1504, 1513, 1529, 1607, 2968, 2996, 3010, 3032, 3049, 3052, 3064, 3074, 3095, 3109, 3119, 3140, 3191
Zero-point energy: 124.7 kcal/mol
Entropy at 298.15 K (vibrations below 60 cm^-1 counted as 60): 444.7 J/(mol K)
Rotational constants (GHz): 2.437, 0.671, 0.641